Tautomers (calculated, isolated molecules, 298.15 K, ±0.7 kcal/mol):

tautomer A: tautomer B | ΔH (A to B) (kcal/mol) | ΔG (A to B) (kcal/mol)
CN(C)CNC(O)=CCc1ccccc1: CN(C)CNC(=O)CCc1ccccc1 | -23.3 | -23.8
CN(C)CN=C(O)CCc1ccccc1: CN(C)CNC(=O)CCc1ccccc1 | -9.8 | -10.7